**Bond strengths (computed, gas phase, 298.15 K, some bonds left out, machine-learned potential, ±0.02 eV)**

**C=CC(F)CC(F)C=C**

bond,radicals formed,bond dissociation enthalpy (eV)
C-H,[CH]=CC(F)CC(F)C=C + [H],4.843
C-H,C=[C]C(F)CC(F)C=C + [H],4.761
C-H,C=CC(F)[CH]C(F)C=C + [H],4.449
C-C,[CH]=C + C=CC(F)C[CH]F,4.417
C-F,C=C[CH]CC(F)C=C + [F],4.358
C-H,C=C[C](F)CC(F)C=C + [H],3.655
C-C,C=C[CH]F + [CH2]C(F)C=C,3.377

**COC(=O)c1ccc(C#N)cc1**

bond,radicals formed,bond dissociation enthalpy (eV)
C-C,COC(=O)c1cc[c]cc1 + [C]#N,5.763
C-H,COC(=O)c1c[c]c(C#N)cc1 + [H],4.976
C-H,COC(=O)c1[c]cc(C#N)cc1 + [H],4.961
C-C,CO[C]=O + N#Cc1cc[c]cc1,4.654
C-O,C[O] + N#Cc1ccc([C]=O)cc1,4.404
C-H,[CH2]OC(=O)c1ccc(C#N)cc1 + [H],4.316
C-O,[CH3] + N#Cc1ccc(C([O])=O)cc1,3.857

**CCc1nc(N(C)C)c(C(=O)Nc2cnc[nH]2)c(O)c1CC**

bond,radicals formed,bond dissociation enthalpy (eV)
C-N,CCc1nc(N(C)C)c(C([NH])=O)c(O)c1CC + [c]1cnc[nH]1,5.310
C-O,CCc1[c]c(C(=O)Nc2cnc[nH]2)c(N(C)C)nc1CC + [OH],5.286
C-H,CCc1nc(N(C)C)c(C(=O)Nc2[c]nc[nH]2)c(O)c1CC + [H],5.100
C-H,CCc1nc(N(C)C)c(C(=O)Nc2cn[c][nH]2)c(O)c1CC + [H],5.070
C-C,CCc1nc(N(C)C)[c]c(O)c1CC + O=[C]Nc1cnc[nH]1,4.867
O-H,CCc1nc(N(C)C)c(C(=O)Nc2cnc[nH]2)c([O])c1CC + [H],4.585
C-C,CCc1[c]c(O)c(C(=O)Nc2cnc[nH]2)c(N(C)C)n1 + [CH2]C,4.559
C-H,[CH2]Cc1c(CC)nc(N(C)C)c(C(=O)Nc2cnc[nH]2)c1O + [H],4.430
C-H,[CH2]Cc1nc(N(C)C)c(C(=O)Nc2cnc[nH]2)c(O)c1CC + [H],4.426
C-C,[CH2]C + CCc1[c]nc(N(C)C)c(C(=O)Nc2cnc[nH]2)c1O,4.300
C-H,[CH2]N(C)c1nc(CC)c(CC)c(O)c1C(=O)Nc1cnc[nH]1 + [H],4.139
C-N,CCc1n[c]c(C(=O)Nc2cnc[nH]2)c(O)c1CC + C[N]C,4.059
N-H,CCc1nc(N(C)C)c(C(=O)[N]c2cnc[nH]2)c(O)c1CC + [H],3.934
C-H,C[CH]c1c(CC)nc(N(C)C)c(C(=O)Nc2cnc[nH]2)c1O + [H],3.925
C-H,C[CH]c1nc(N(C)C)c(C(=O)Nc2cnc[nH]2)c(O)c1CC + [H],3.777
N-H,CCc1nc(N(C)C)c(C(=O)NC2=CN=C[N]2)c(O)c1CC + [H],3.773
C-N,CCc1nc(N(C)C)c([C]=O)c(O)c1CC + [NH]c1cnc[nH]1,3.554
C-C,[CH3] + [CH2]c1nc(N(C)C)c(C(=O)Nc2cnc[nH]2)c(O)c1CC,3.408
C-C,[CH2]c1c(CC)nc(N(C)C)c(C(=O)Nc2cnc[nH]2)c1O + [CH3],3.372
C-N,CCc1nc([N]C)c(C(=O)Nc2cnc[nH]2)c(O)c1CC + [CH3],2.958

**NCCC(O)CCO**

bond,radicals formed,bond dissociation enthalpy (eV)
O-H,NCCC([O])CCO + [H],4.672
O-H,NCCC(O)CC[O] + [H],4.584
C-H,NCCC(O)[CH]CO + [H],4.370
N-H,[NH]CCC(O)CCO + [H],4.358
C-H,NC[CH]C(O)CCO + [H],4.317
C-H,NCC[C](O)CCO + [H],4.153
C-O,NCC[CH]CCO + [OH],4.152
C-O,[CH2]CC(O)CCN + [OH],4.149
C-H,N[CH]CC(O)CCO + [H],4.068
C-H,NCCC(O)C[CH]O + [H],3.992
C-C,[CH2]C(O)CCN + [CH2]O,3.856
C-C,[CH2]CN + O[CH]CCO,3.833
C-N,[NH2] + [CH2]CC(O)CCO,3.800
C-C,NCC[CH]O + [CH2]CO,3.755
C-C,[CH2]N + [CH2]C(O)CCO,3.731

**C=CC(SC=CC(F)F)C(=O)OC**

bond,radicals formed,bond dissociation enthalpy (eV)
C-H,C=CC(SC=[C]C(F)F)C(=O)OC + [H],4.863
C-H,[CH]=CC(SC=CC(F)F)C(=O)OC + [H],4.850
C-H,C=[C]C(SC=CC(F)F)C(=O)OC + [H],4.666
C-C,[CH]=CSC(C=C)C(=O)OC + F[CH]F,4.541
C-H,C=CC(S[C]=CC(F)F)C(=O)OC + [H],4.536
C-F,C=CC(SC=C[CH]F)C(=O)OC + [F],4.455
C-O,C=CC([C]=O)SC=CC(F)F + C[O],4.370
C-H,C=CC(SC=C[C](F)F)C(=O)OC + [H],3.853
C-S,C=CC([S])C(=O)OC + [CH]=CC(F)F,3.793
C-C,[CH]=C + COC(=O)[CH]SC=CC(F)F,3.769
C-H,C=C[C](SC=CC(F)F)C(=O)OC + [H],3.410
C-C,C=C[CH]SC=CC(F)F + CO[C]=O,3.246
C-S,C=C[CH]C(=O)OC + FC(F)C=C[S],2.147

**NC(=O)c1c[nH]c2cc(F)ccc12**

bond,radicals formed,bond dissociation enthalpy (eV)
C-F,NC(=O)c1c[nH]c2c[c]ccc12 + [F],5.475
C-H,NC(=O)c1[c][nH]c2cc(F)ccc12 + [H],5.137
C-H,NC(=O)c1c[nH]c2[c]c(F)ccc12 + [H],5.044
C-H,NC(=O)c1c[nH]c2cc(F)[c]cc12 + [H],4.999
C-H,NC(=O)c1c[nH]c2cc(F)c[c]c12 + [H],4.841
C-C,N[C]=O + Fc1ccc2[c]c[nH]c2c1,4.736
N-H,[NH]C(=O)c1c[nH]c2cc(F)ccc12 + [H],4.705
C-N,[NH2] + O=[C]c1c[nH]c2cc(F)ccc12,4.175
N-H,NC(=O)C1=C[N]c2cc(F)ccc21 + [H],3.996